## Computed electron affinities of radicals (gas phase, 298.15 K, machine-learned potential, ±2 kJ/mol)

{"radical": "O=[N+]([O-])c1cc([S])cc(Cl)c1", "anion": "O=[N+]([O-])c1cc([S-])cc(Cl)c1", "electron_affinity_kj_per_mol": 308.4}